# Calculated proton affinities (gas phase, 298.15 K, ±0.5 kcal/mol)

## COCCNC(=O)CB(O)O

ion formed            atom  proton affinity (kcal/mol)
COCCNC(=[OH+])CB(O)O  O     220.9
C[OH+]CCNC(=O)CB(O)O  O     204.9

## C=COC(C=C)S(C)(=O)=O

ion formed                atom  proton affinity (kcal/mol)
C=COC(C=C)S(C)(=O)=[OH+]  O     194.0
C=C[OH+]C(C=C)S(C)(=O)=O  O     186.3

## C#CCOc1cccc(Cl)c1

ion formed             atom  proton affinity (kcal/mol)
C#CC[OH+]c1cccc(Cl)c1  O     183.9

## FCC1C=N1

ion formed    atom  proton affinity (kcal/mol)
FCC1C=[NH+]1  N     193.0

## CSCC(=O)NCC1CO1

ion formed           atom  proton affinity (kcal/mol)
CSCC(=[OH+])NCC1CO1  O     220.1
C[SH+]CC(=O)NCC1CO1  S     201.7

## O=Cc1cnns1

ion formed      atom  proton affinity (kcal/mol)
O=Cc1c[nH+]ns1  N     200.5
O=Cc1cn[nH+]s1  N     194.9
[OH+]=Cc1cnns1  O     181.8

## N#Cc1ccncc1C=O

ion formed          atom  proton affinity (kcal/mol)
N#Cc1cc[nH+]cc1C=O  N     206.2
[NH+]#Cc1ccncc1C=O  N     189.0
N#Cc1ccncc1C=[OH+]  O     188.1

## N#CCC=CCl

ion formed     atom  proton affinity (kcal/mol)
[NH+]#CCC=CCl  N     189.3

## CSC1CC(S)C(=O)O1

ion formed             atom  proton affinity (kcal/mol)
CSC1CC(S)C(=[OH+])O1   O     201.3
C[SH+]C1CC(S)C(=O)O1   S     191.4
CSC1CC([SH2+])C(=O)O1  S     186.2
CSC1CC(S)C(=O)[OH+]1   O     178.9

## CCc1ccnc(Cl)c1

ion formed          atom  proton affinity (kcal/mol)
CCc1cc[nH+]c(Cl)c1  N     220.7

## CN(C)C1COOC1

ion formed        atom  proton affinity (kcal/mol)
C[NH+](C)C1COOC1  N     221.4
CN(C)C1CO[OH+]C1  O     184.2